Bond lengths and angles, computed (isolated molecules, atoms numbered as in the SMILES, hydrogens last)

COC(=O)[C@@H]1C[C@H](F)CC[C@@H]1Cl

bond	length (Å)
C1-O2	1.433
O2-C3	1.342
C3=O4	1.202
C3-C5	1.513
C5-C6	1.523
C6-C7	1.513
C7-F8	1.391
C7-C9	1.512
C9-C10	1.525
C10-C11	1.520
C11-Cl12	1.801
C11-C5	1.529
C1-H13	1.084
C1-H14	1.087
C1-H15	1.086
C5-H16	1.097
C6-H17	1.090
C6-H18	1.088
C7-H19	1.095
C9-H20	1.089
C9-H21	1.091
C10-H22	1.089
C10-H23	1.095
C11-H24	1.085

angle	value (degrees)
C1-O2-C3	114.4
O2-C3-O4	123.9
O2-C3-C5	110.9
O4-C3-C5	125.2
C3-C5-C6	111.3
C3-C5-C11	111.7
C6-C5-C11	112.3
C5-C6-C7	109.9
C6-C7-F8	108.9
C6-C7-C9	111.9
F8-C7-C9	109.2
C7-C9-C10	110.0
C9-C10-C11	112.5
C10-C11-Cl12	110.1

COC(=O)[C@@H]1C[C@H](F)CC[C@H]1Cl

bond	length (Å)
C1-O2	1.434
O2-C3	1.337
C3=O4	1.205
C3-C5	1.511
C5-C6	1.535
C6-C7	1.513
C7-F8	1.391
C7-C9	1.511
C9-C10	1.527
C10-C11	1.518
C11-Cl12	1.794
C11-C5	1.522
C1-H13	1.083
C1-H14	1.087
C1-H15	1.086
C5-H16	1.091
C6-H17	1.092
C6-H18	1.090
C7-H19	1.094
C9-H20	1.092
C9-H21	1.089
C10-H22	1.088
C10-H23	1.093
C11-H24	1.089

angle	value (degrees)
C1-O2-C3	114.3
O2-C3-O4	124.1
O2-C3-C5	112.0
O4-C3-C5	123.9
C3-C5-C6	108.5
C3-C5-C11	110.1
C6-C5-C11	109.9
C5-C6-C7	110.6
C6-C7-F8	108.6
C6-C7-C9	111.5
F8-C7-C9	109.4
C7-C9-C10	109.8
C9-C10-C11	110.5
C10-C11-Cl12	109.5

COC(=O)[C@@H]1C[C@H](NC(C)=O)CC[C@@H]1O

bond	length (Å)
C1-O2	1.434
O2-C3	1.335
C3=O4	1.212
C3-C5	1.506
C5-C6	1.534
C6-C7	1.527
C7-N8	1.450
N8-C9	1.358
C9-C10	1.509
C9=O11	1.220
C7-C12	1.521
C12-C13	1.525
C13-C14	1.519
C14-O15	1.416
C14-C5	1.532
C1-H16	1.087
C1-H17	1.083
C1-H18	1.086
C5-H19	1.093
C6-H20	1.089
C6-H21	1.092
C7-H22	1.093
N8-H23	1.004
C10-H24	1.088
C10-H25	1.087
C10-H26	1.088
C12-H27	1.091
C12-H28	1.093
C13-H29	1.090
C13-H30	1.093
C14-H31	1.095
O15-H32	0.964

angle	value (degrees)
C1-O2-C3	114.9
O2-C3-O4	122.9
O2-C3-C5	111.9
O4-C3-C5	125.2
C3-C5-C6	110.0
C3-C5-C14	111.2
C6-C5-C14	111.1
C5-C6-C7	110.0
C6-C7-N8	111.3
C6-C7-C12	111.1
N8-C7-C12	109.8
C7-N8-C9	121.9
N8-C9-C10	115.9
N8-C9-O11	122.1

COC(=O)[C@@H]1C[C@H](NC(C)=O)CC[C@H]1O

bond	length (Å)
C1-O2	1.433
O2-C3	1.338
C3=O4	1.210
C3-C5	1.509
C5-C6	1.532
C6-C7	1.527
C7-N8	1.459
N8-C9	1.359
C9-C10	1.511
C9=O11	1.220
C7-C12	1.526
C12-C13	1.524
C13-C14	1.516
C14-O15	1.414
C14-C5	1.527
C1-H16	1.084
C1-H17	1.087
C1-H18	1.086
C5-H19	1.096
C6-H20	1.089
C6-H21	1.091
C7-H22	1.094
N8-H23	1.002
C10-H24	1.088
C10-H25	1.088
C10-H26	1.087
C12-H27	1.091
C12-H28	1.090
C13-H29	1.089
C13-H30	1.094
C14-H31	1.097
O15-H32	0.963

angle	value (degrees)
C1-O2-C3	114.6
O2-C3-O4	122.8
O2-C3-C5	112.0
O4-C3-C5	125.2
C3-C5-C6	111.2
C3-C5-C14	110.8
C6-C5-C14	111.1
C5-C6-C7	110.1
C6-C7-N8	111.7
C6-C7-C12	111.2
N8-C7-C12	112.4
C7-N8-C9	124.4
N8-C9-C10	115.4
N8-C9-O11	123.0

COC(=O)[C@@H]1C[C@@H](O)CC[C@H]1C(C)C

bond	length (Å)
C1-O2	1.432
O2-C3	1.344
C3=O4	1.207
C3-C5	1.507
C5-C6	1.531
C6-C7	1.516
C7-O8	1.427
C7-C9	1.522
C9-C10	1.525
C10-C11	1.528
C11-C12	1.538
C12-C13	1.526
C12-C14	1.525
C11-C5	1.538
C1-H15	1.087
C1-H16	1.084
C1-H17	1.087
C5-H18	1.089
C6-H19	1.092
C6-H20	1.091
C7-H21	1.095
O8-H22	0.959
C9-H23	1.093
C9-H24	1.093
C10-H25	1.090
C10-H26	1.092
C11-H27	1.097
C12-H28	1.095
C13-H29	1.091
C13-H30	1.090
C13-H31	1.089
C14-H32	1.090
C14-H33	1.090
C14-H34	1.090

angle	value (degrees)
C1-O2-C3	114.4
O2-C3-O4	123.0
O2-C3-C5	112.3
O4-C3-C5	124.7
C3-C5-C6	108.6
C3-C5-C11	109.9
C6-C5-C11	110.8
C5-C6-C7	111.7
C6-C7-O8	106.6
C6-C7-C9	111.0
O8-C7-C9	111.4
C7-C9-C10	111.7
C9-C10-C11	111.3
C10-C11-C12	113.8

COC(=O)[C@@H]1C[C@H](O)CC[C@@H]1C(C)C

bond	length (Å)
C1-O2	1.434
O2-C3	1.340
C3=O4	1.212
C3-C5	1.508
C5-C6	1.543
C6-C7	1.531
C7-O8	1.415
C7-C9	1.526
C9-C10	1.524
C10-C11	1.527
C11-C12	1.539
C12-C13	1.525
C12-C14	1.527
C11-C5	1.546
C1-H15	1.083
C1-H16	1.087
C1-H17	1.086
C5-H18	1.089
C6-H19	1.091
C6-H20	1.093
C7-H21	1.091
O8-H22	0.966
C9-H23	1.090
C9-H24	1.095
C10-H25	1.092
C10-H26	1.091
C11-H27	1.098
C12-H28	1.095
C13-H29	1.091
C13-H30	1.090
C13-H31	1.090
C14-H32	1.090
C14-H33	1.090
C14-H34	1.088

angle	value (degrees)
C1-O2-C3	114.7
O2-C3-O4	121.9
O2-C3-C5	111.7
O4-C3-C5	126.3
C3-C5-C6	111.8
C3-C5-C11	113.1
C6-C5-C11	109.9
C5-C6-C7	116.3
C6-C7-O8	113.1
C6-C7-C9	111.0
O8-C7-C9	111.7
C7-C9-C10	111.8
C9-C10-C11	110.6
C10-C11-C12	113.1